Distorted molecules, calculated positions (Å), displacements from the relaxed shape (Å), forces (kcal/mol/Å, ±0.2) and work on the way back, half of force times distance (kcal/mol). Atoms in the order of the SMILES, hydrogens last

## C[Si](C)(C)COC(=O)OCc1ccco1

atom x y z dx dy dz Fx Fy Fz work
C1 -0.599 -1.475 0.861 0.034 -0.069 0.226 -427.4 -6.7 -390.5 51.2
Si2 0.097 -2.106 -0.934 0.132 -0.010 0.056 -91.7 105.0 -12.6 6.9
C3 -1.332 -1.916 -2.376 -0.003 -0.063 -0.067 118.5 120.2 -39.6 2.6
C4 0.352 -3.759 -0.769 -0.066 0.141 0.054 33.7 -173.1 -4.7 13.4
C5 1.638 -1.296 -1.550 0.110 -0.120 -0.015 -30.8 107.9 147.9 9.3
O6 1.305 0.407 -1.665 0.044 0.161 -0.005 26.9 -61.6 13.9 4.4
C7 1.622 1.031 -0.464 0.113 0.065 0.111 -346.2 258.2 -608.4 44.9
O8 2.028 0.631 0.363 0.037 0.063 -0.094 303.4 -257.7 584.3 30.0
O9 0.945 2.317 -0.609 -0.191 0.092 0.214 48.2 -170.6 -174.6 31.1
C10 1.170 3.116 0.365 -0.042 0.020 0.042 52.8 48.1 67.7 -0.8
C11 0.037 2.716 1.136 -0.025 -0.186 -0.097 30.3 34.1 163.8 11.5
C12 -0.069 2.049 2.404 0.066 -0.072 0.078 -89.3 48.7 -105.0 8.8
C13 -1.513 2.230 2.631 -0.021 -0.097 -0.096 4.9 -28.1 98.1 3.4
C14 -1.980 3.220 1.823 0.032 0.007 -0.021 -48.0 -4.2 7.3 0.9
O15 -0.974 3.506 0.967 0.109 -0.073 0.043 -75.0 39.6 -43.5 6.5
H16 -0.872 -0.497 0.559 0.014 -0.148 0.005 -0.6 32.9 4.7 2.4
H17 0.037 -1.493 1.347 -0.091 0.011 -0.061 419.7 -13.4 349.7 29.8
H18 -1.599 -1.891 1.167 -0.070 0.047 0.205 34.4 -5.3 -4.5 1.8
H19 -0.886 -2.269 -3.375 0.126 0.007 -0.111 -26.6 -1.9 36.6 3.7
H20 -2.183 -2.278 -1.993 0.088 0.050 0.036 -74.4 -40.9 15.6 4.0
H21 -1.548 -0.668 -2.652 -0.026 0.122 -0.190 15.3 -80.6 24.9 7.5
H22 1.045 -4.140 0.010 -0.140 -0.092 0.072 -2.3 15.7 -5.1 0.7
H23 0.666 -4.415 -1.675 -0.128 -0.109 0.088 -12.0 31.9 25.1 -0.1
H24 -0.585 -4.242 -0.440 -0.131 0.247 0.095 1.4 7.6 -5.3 -0.6
H25 1.965 -1.532 -2.417 0.124 -0.046 0.116 39.1 -29.0 -142.4 5.2
H26 2.502 -1.435 -0.867 0.139 -0.110 -0.016 -12.6 11.4 -2.8 1.5
H27 2.112 2.955 0.867 -0.032 0.041 0.015 9.1 -8.3 12.6 0.2
H28 1.344 3.995 -0.201 0.141 -0.102 -0.104 -20.5 53.1 22.1 5.3
H29 0.626 1.497 2.903 0.026 0.026 0.136 34.4 -35.4 24.0 -1.6
H30 -2.012 1.751 3.604 -0.005 -0.127 0.047 18.7 29.9 -59.8 3.4
H31 -3.046 3.732 1.722 -0.068 0.062 -0.019 66.8 -27.6 0.3 3.1

Sum of the work: 290.4 kcal/mol. Energy above the relaxed shape: 261.2 kcal/mol

## CP(C)[C@@H](C#N)C[SiH3]

atom x y z dx dy dz Fx Fy Fz work
C1 -0.282 -0.931 -2.046 0.001 -0.006 0.032 7.6 -46.2 -32.6 0.4
P2 -1.148 -1.003 -0.508 0.037 0.014 -0.023 -26.5 -7.6 23.8 0.8
C3 -0.606 -2.646 0.108 0.000 0.012 0.016 -1.0 -28.9 -9.8 0.3
C4 -0.106 0.105 0.543 0.006 0.007 -0.030 6.2 10.1 9.6 0.1
C5 1.302 -0.269 0.475 0.011 0.024 -0.029 -39.9 8.5 7.0 0.2
N6 2.370 -0.659 0.363 -0.021 -0.021 -0.026 41.8 -12.6 -4.7 0.2
C7 -0.291 1.590 0.176 0.019 0.015 -0.012 -2.1 -1.3 2.2 0.0
Si8 0.434 2.846 1.388 -0.031 0.049 0.001 30.6 -51.3 12.8 1.7
H9 -0.436 -0.011 -2.530 -0.010 -0.062 0.008 -1.2 30.8 -12.1 1.0
H10 0.780 -1.158 -1.959 -0.004 -0.036 0.002 2.2 2.3 -0.4 0.0
H11 -0.726 -1.692 -2.750 -0.016 -0.021 -0.002 8.7 13.7 17.9 0.2
H12 0.504 -2.759 0.041 0.027 0.004 0.015 -18.7 -0.6 1.3 0.2
H13 -0.934 -2.824 1.152 -0.011 -0.006 0.030 4.4 5.4 -13.3 0.2
H14 -1.108 -3.461 -0.528 -0.031 -0.038 -0.004 17.8 27.9 19.2 0.8
H15 -0.457 -0.055 1.566 -0.004 0.009 -0.034 1.9 -1.5 0.6 0.0
H16 -1.354 1.785 0.126 0.029 0.013 -0.012 -10.5 0.4 -1.2 0.1
H17 0.081 1.726 -0.833 -0.006 -0.023 -0.019 4.4 6.5 -3.6 0.1
H18 0.150 4.156 0.986 0.011 -0.016 0.021 -10.6 34.1 -8.5 0.4
H19 1.935 2.640 1.418 0.007 0.014 -0.017 -14.4 4.7 0.2 0.0
H20 -0.061 2.508 2.761 0.033 -0.045 0.028 -0.9 5.5 -8.3 0.3

Sum of the work: 7.3 kcal/mol. Energy above the relaxed shape: 7.3 kcal/mol

## C=CC[C@@H](Oc1ccccc1)C(=O)O

atom x y z dx dy dz Fx Fy Fz work
C1 -2.674 -3.134 -0.568 0.037 0.013 -0.006 -92.9 -61.3 22.7 2.2
C2 -1.539 -2.565 -0.675 -0.020 0.002 0.017 74.6 38.9 -19.9 0.9
C3 -1.232 -1.423 -1.612 0.021 -0.002 0.006 -44.9 8.0 16.6 0.4
C4 -0.762 -0.178 -0.853 0.022 0.001 0.010 -28.6 -4.8 -1.4 0.3
O5 0.448 -0.505 -0.244 0.023 0.011 -0.019 2.7 7.8 6.5 0.0
C6 0.944 0.412 0.649 0.001 0.032 -0.020 31.7 -26.7 16.8 0.6
C7 0.371 1.630 0.941 -0.009 0.011 -0.018 20.1 -18.3 12.5 0.3
C8 0.990 2.411 1.919 -0.015 -0.037 0.029 -9.5 28.8 -4.6 0.5
C9 2.168 2.047 2.539 -0.002 -0.006 0.011 -13.6 7.6 -4.9 0.0
C10 2.720 0.824 2.241 -0.002 0.016 0.011 17.2 -22.2 -0.6 0.2
C11 2.128 -0.018 1.334 0.012 0.007 0.028 -32.9 6.4 -26.3 0.5
C12 -0.658 0.952 -1.859 -0.018 -0.014 -0.007 23.2 20.5 -14.2 0.3
O13 -1.535 1.738 -2.131 -0.004 0.009 -0.012 10.7 -15.2 4.5 0.1
O14 0.589 0.985 -2.464 0.024 -0.007 -0.024 -29.4 -22.8 30.5 0.6
H15 -3.548 -2.821 -1.141 0.016 -0.008 -0.004 5.2 0.3 2.3 0.0
H16 -2.864 -4.012 0.120 -0.002 -0.039 0.003 9.2 27.3 -19.6 0.6
H17 -0.707 -2.936 -0.123 -0.027 -0.019 -0.017 12.2 -3.2 10.2 0.2
H18 -2.170 -1.180 -2.167 -0.013 -0.015 0.004 16.0 0.3 8.0 0.1
H19 -0.491 -1.666 -2.318 -0.018 0.017 0.018 23.8 -11.6 -20.4 0.5
H20 -1.564 0.082 -0.117 -0.023 -0.038 0.018 17.0 0.2 -10.0 0.3
H21 -0.531 1.879 0.463 -0.003 -0.076 -0.017 -20.0 17.6 -6.6 0.6
H22 0.558 3.392 2.128 -0.007 -0.018 0.017 2.3 -8.2 1.2 -0.1
H23 2.647 2.708 3.224 0.001 0.005 -0.023 3.5 7.1 8.7 0.1
H24 3.637 0.492 2.704 0.007 0.006 -0.017 0.8 2.2 3.5 0.0
H25 2.507 -0.999 1.087 -0.024 -0.006 0.026 3.1 1.2 1.5 0.0
H26 0.562 1.715 -3.062 0.017 -0.014 0.003 -1.3 20.1 -17.0 0.2

Sum of the work: 9.5 kcal/mol. Energy above the relaxed shape: 9.4 kcal/mol

## C=CCCC#Cc1ccc(N)cc1

atom x y z dx dy dz Fx Fy Fz work
C1 -4.412 2.184 0.168 -0.030 0.001 0.119 67.2 -32.3 -266.4 16.9
C2 -3.272 1.472 -0.328 0.072 0.011 0.043 -121.2 47.0 3.0 4.0
C3 -3.050 1.328 -1.768 -0.119 -0.012 0.035 48.1 3.8 -53.4 3.8
C4 -1.401 1.803 -2.025 0.090 -0.017 0.015 -126.4 66.8 10.9 6.2
C5 -0.516 1.012 -1.329 -0.007 -0.014 -0.025 -22.1 35.2 -15.7 0.0
C6 0.280 0.348 -0.783 0.005 0.001 -0.102 47.6 -50.2 29.5 1.4
C7 1.140 -0.491 -0.069 -0.065 -0.041 -0.126 -1.1 90.6 131.7 10.1
C8 1.545 -1.696 -0.454 -0.129 -0.031 -0.001 35.8 -52.1 -36.9 1.5
C9 2.441 -2.484 0.227 -0.135 -0.048 -0.035 85.0 -18.0 58.1 6.3
C10 3.085 -2.018 1.521 0.046 -0.003 0.011 -69.9 -79.6 -73.3 1.9
N11 3.909 -2.996 2.260 0.007 -0.178 0.004 -16.5 135.0 50.7 12.0
C12 2.463 -0.896 1.996 -0.108 -0.092 -0.030 20.0 103.0 85.5 7.1
C13 1.540 -0.014 1.310 -0.130 0.020 0.001 31.9 -50.8 -54.2 2.6
H14 -5.081 2.751 -0.791 -0.077 0.023 -0.143 43.1 -36.1 81.4 7.9
H15 -4.486 2.340 1.096 0.153 0.097 -0.001 -30.4 30.1 160.8 0.9
H16 -2.714 0.836 0.274 0.022 -0.089 -0.075 25.8 -13.8 31.7 0.3
H17 -3.093 0.282 -2.193 -0.092 -0.014 -0.073 -2.8 21.7 17.9 0.7
H18 -3.717 1.994 -2.411 -0.110 0.072 0.020 22.0 -18.0 21.8 1.6
H19 -1.240 1.830 -3.045 0.023 0.058 0.060 8.8 -9.5 -51.2 1.7
H20 -1.551 2.913 -1.788 -0.146 0.047 -0.048 23.6 -33.6 9.1 2.7
H21 1.327 -1.901 -1.472 0.002 0.099 -0.053 -9.3 -19.5 -15.7 0.6
H22 2.979 -3.421 -0.165 0.056 -0.045 -0.017 -34.6 33.0 3.2 1.7
H23 4.495 -3.448 1.626 0.032 -0.001 -0.081 31.4 -16.8 -26.1 -1.6
H24 4.491 -2.244 2.857 0.030 0.073 -0.070 -23.3 -66.0 -31.3 1.7
H25 2.896 -0.377 3.066 -0.020 0.092 0.071 -27.9 -39.2 -65.1 3.8
H26 1.389 1.038 1.656 0.072 0.136 -0.062 -4.8 -30.6 -6.2 2.1

Sum of the work: 98.0 kcal/mol. Energy above the relaxed shape: 105.1 kcal/mol